Reaction thermochemistry (computed, isolated molecules, 298.15 K, machine-learned potential, ±3 kJ/mol):

reaction                                                                                       ΔH (kJ/mol)  Gibbs energy of reaction (kJ/mol)
c1ccc(CCPC2CCC2)cc1 + chlorine, ClCl ⇌ ClC(CPC1CCC1)c1ccccc1 + hydrogen chloride, Cl           -119         -117
c1ccc(CCPC2CCC2)cc1 + chlorine, ClCl ⇌ ClC1(PCCc2ccccc2)CCC1 + hydrogen chloride, Cl           -131         -128
c1ccc(CCPC2CCC2)cc1 + nitric acid, O[N+](=O)[O-] ⇌ O=[N+]([O-])c1cccc(CCPC2CCC2)c1 + water, O  -130         -122
c1ccc(CCPC2CCC2)cc1 + chlorine, ClCl ⇌ Clc1ccccc1CCPC1CCC1 + hydrogen chloride, Cl             -127         -123